## Computed bond strengths (isolated molecules, 298.15 K, ±0.5 kcal/mol)

### CC(=O)C1CCCC(C(N)=O)C1

bond	radicals formed	bond dissociation enthalpy (kcal/mol)
C-C	C[C]=O (acetyl radical) + NC(=O)C1C[CH]CCC1	82.8
C-C	[CH3] (methyl radical) + NC(=O)C1CCCC([C]=O)C1	84.2
C-C	CC(=O)C1C[CH]CCC1 + N[C]=O	86.8
C-H	CC(=O)[C]1CCCC(C(N)=O)C1 + [H] (hydrogen atom)	89.1
C-H	CC(=O)C1CCC[C](C(N)=O)C1 + [H] (hydrogen atom)	92.6
C-H	[CH2]C(=O)C1CCCC(C(N)=O)C1 + [H] (hydrogen atom)	97.0
C-H	CC(=O)C1C[CH]CC(C(N)=O)C1 + [H] (hydrogen atom)	98.9
C-H	CC(=O)C1CC[CH]C(C(N)=O)C1 + [H] (hydrogen atom)	98.9
C-N	CC(=O)C1CCCC([C]=O)C1 + [NH2] (amino radical)	99.0
C-H	CC(=O)C1[CH]CCC(C(N)=O)C1 + [H] (hydrogen atom)	100.1
C-H	CC(=O)C1[CH]C(C(N)=O)CCC1 + [H] (hydrogen atom)	100.4
N-H	CC(=O)C1CCCC(C([NH])=O)C1 + [H] (hydrogen atom)	112.4

### COc1cncnc1C(=O)Cc1ccccc1

bond	radicals formed	bond dissociation enthalpy (kcal/mol)
C-O	[CH3] (methyl radical) + [O]c1cncnc1C(=O)Cc1ccccc1	68.2
C-C	COc1cncnc1[C]=O + [CH2]c1ccccc1 (benzyl radical)	73.4
C-H	COc1cncnc1C(=O)[CH]c1ccccc1 + [H] (hydrogen atom)	83.8
C-C	COc1[c]ncnc1 + O=[C]Cc1ccccc1	88.0
C-C	[CH2]C(=O)c1ncncc1OC + [c]1ccccc1 (phenyl radical)	96.9
C-H	[CH2]Oc1cncnc1C(=O)Cc1ccccc1 + [H] (hydrogen atom)	98.4
C-O	C[O] (methoxy radical) + O=C(Cc1ccccc1)c1[c]cncn1	100.4
C-H	COc1[c]ncnc1C(=O)Cc1ccccc1 + [H] (hydrogen atom)	104.9
C-H	COc1cn[c]nc1C(=O)Cc1ccccc1 + [H] (hydrogen atom)	110.2
C-H	COc1cncnc1C(=O)Cc1c[c]ccc1 + [H] (hydrogen atom)	112.6
C-H	COc1cncnc1C(=O)Cc1cc[c]cc1 + [H] (hydrogen atom)	112.9
C-H	COc1cncnc1C(=O)Cc1[c]cccc1 + [H] (hydrogen atom)	113.1

### CC1CCCC(c2ccccc2)O1

bond	radicals formed	bond dissociation enthalpy (kcal/mol)
C-H	CC1CCC[C](c2ccccc2)O1 + [H] (hydrogen atom)	85.1
C-C	[CH3] (methyl radical) + [CH]1CCCC(c2ccccc2)O1	89.0
C-H	C[C]1CCCC(c2ccccc2)O1 + [H] (hydrogen atom)	95.1
C-H	CC1C[CH]CC(c2ccccc2)O1 + [H] (hydrogen atom)	98.9
C-C	CC1CCC[CH]O1 + [c]1ccccc1 (phenyl radical)	100.4
C-H	CC1[CH]CCC(c2ccccc2)O1 + [H] (hydrogen atom)	100.6
C-H	CC1CC[CH]C(c2ccccc2)O1 + [H] (hydrogen atom)	100.9
C-H	[CH2]C1CCCC(c2ccccc2)O1 + [H] (hydrogen atom)	102.8
C-H	CC1CCCC(c2[c]cccc2)O1 + [H] (hydrogen atom)	112.2
C-H	CC1CCCC(c2c[c]ccc2)O1 + [H] (hydrogen atom)	112.5
C-H	CC1CCCC(c2cc[c]cc2)O1 + [H] (hydrogen atom)	112.8

### CC(CCC(C)(C)C)C1CC1

bond	radicals formed	bond dissociation enthalpy (kcal/mol)
C-C	C[CH]C1CC1 + [CH2]CC(C)(C)C	85.3
C-C	[CH2]CC(C)C1CC1 + C[C](C)C (tert-butyl radical)	85.3
C-C	C[C](C)CCC(C)C1CC1 + [CH3] (methyl radical)	86.6
C-C	[CH3] (methyl radical) + CC(C)(C)CC[CH]C1CC1	86.6
C-C	[CH2]C(C)C1CC1 + [CH2]C(C)(C)C	88.6
C-H	C[C](CCC(C)(C)C)C1CC1 + [H] (hydrogen atom)	95.8
C-C	C[CH]CCC(C)(C)C + [CH]1CC1	97.1
C-H	CC([CH]CC(C)(C)C)C1CC1 + [H] (hydrogen atom)	98.2
C-H	CC(C[CH]C(C)(C)C)C1CC1 + [H] (hydrogen atom)	98.8
C-H	[CH2]C(CCC(C)(C)C)C1CC1 + [H] (hydrogen atom)	101.6
C-H	[CH2]C(C)(C)CCC(C)C1CC1 + [H] (hydrogen atom)	102.0
C-H	CC(CCC(C)(C)C)[C]1CC1 + [H] (hydrogen atom)	106.2
C-H	CC(CCC(C)(C)C)C1[CH]C1 + [H] (hydrogen atom)	108.5

### COC1CC(C(N)=O)CO1

bond	radicals formed	bond dissociation enthalpy (kcal/mol)
C-O	[CH3] (methyl radical) + NC(=O)C1COC([O])C1	85.6
C-C	COC1C[CH]CO1 + N[C]=O	86.9
C-O	C[O] (methoxy radical) + NC(=O)C1C[CH]OC1	91.2
C-H	COC1C[C](C(N)=O)CO1 + [H] (hydrogen atom)	93.3
C-H	COC1CC(C(N)=O)[CH]O1 + [H] (hydrogen atom)	95.1
C-H	CO[C]1CC(C(N)=O)CO1 + [H] (hydrogen atom)	97.6
C-H	[CH2]OC1CC(C(N)=O)CO1 + [H] (hydrogen atom)	98.0
C-H	COC1[CH]C(C(N)=O)CO1 + [H] (hydrogen atom)	100.3
C-N	COC1CC([C]=O)CO1 + [NH2] (amino radical)	100.7
N-H	COC1CC(C([NH])=O)CO1 + [H] (hydrogen atom)	114.3

### OB(O)n1cc(Br)cn1

bond	radicals formed	bond dissociation enthalpy (kcal/mol)
C-Br	OB(O)n1c[c]cn1 + [Br] (bromine atom)	79.0
O-H	[O]B(O)n1cc(Br)cn1 + [H] (hydrogen atom)	115.9
C-H	OB(O)n1cc(Br)[c]n1 + [H] (hydrogen atom)	118.0
C-H	OB(O)n1[c]c(Br)cn1 + [H] (hydrogen atom)	121.1
B-N	O[B]O + BrC1=C[N]N=C1	122.6
B-O	[OH] (hydroxyl radical) + O[B]n1cc(Br)cn1	146.9